**Conformers, calculated (isolated molecules, atoms numbered as in the SMILES, hydrogens last, from a machine-learned potential, ±0.004 eV)**

**C=C/N=C/C=C\C1CC1**

conformer: shape | relative energy (eV)
1: C1-C2-N3-C4 180°; N3-C4-C5-C6 -3°; C5-C6-C7-C8 146° | 0.000
2: C1-C2-N3-C4 -52°; N3-C4-C5-C6 179°; C5-C6-C7-C8 148° | 0.012
3: C1-C2-N3-C4 -180°; N3-C4-C5-C6 179°; C5-C6-C7-C8 75° | 0.030
4: C1-C2-N3-C4 179°; N3-C4-C5-C6 179°; C5-C6-C7-C8 -36° | 0.071

**C=C/N=C/C=C/CC(=O)O**

1: C1-C2-N3-C4 180°; N3-C4-C5-C6 179°; C5-C6-C7-C8 -135°; C6-C7-C8-O9 -16°; C7-C8-O10-H19 178° | 0.000
2: C1-C2-N3-C4 -180°; N3-C4-C5-C6 -180°; C5-C6-C7-C8 120°; C6-C7-C8-O9 -127°; C7-C8-O10-H19 180° | 0.023
3: C1-C2-N3-C4 179°; N3-C4-C5-C6 179°; C5-C6-C7-C8 -4°; C6-C7-C8-O9 -31°; C7-C8-O10-H19 177° | 0.089

**C=C/N=C\C=C/CC(=O)O**

1: C1-C2-N3-C4 -175°; N3-C4-C5-C6 -178°; C5-C6-C7-C8 -171°; C6-C7-C8-O9 -5°; C7-C8-O10-H19 179° | 0.000
2: C1-C2-N3-C4 -178°; N3-C4-C5-C6 -179°; C5-C6-C7-C8 157°; C6-C7-C8-O9 10°; C7-C8-O10-H19 -179° | 0.001
3: C1-C2-N3-C4 164°; N3-C4-C5-C6 -55°; C5-C6-C7-C8 118°; C6-C7-C8-O9 0°; C7-C8-O10-H19 -180° | 0.021
4: C1-C2-N3-C4 165°; N3-C4-C5-C6 -54°; C5-C6-C7-C8 -143°; C6-C7-C8-O9 -9°; C7-C8-O10-H19 179° | 0.043